Computed vibrations (isolated molecules, harmonic):

FC(F)CNc1c(Cl)nsc1Br, C5H4BrClF2N2S:

Vibrational wavenumbers, cm⁻¹: 28, 47, 60, 104, 130, 156, 218, 241, 263, 286, 309, 390, 434, 484, 531, 537, 575, 656, 723, 770, 816, 838, 928, 1007, 1087, 1123, 1139, 1157, 1170, 1264, 1336, 1380, 1403, 1426, 1452, 1500, 1509, 1598, 3027, 3118, 3136, 3537
Zero-point energy: 251 kJ/mol
Entropy at 298.15 K (vibrations below 60 cm^-1 counted as 60): 471.1 J/(mol K)
Rotational constants (GHz): 0.575, 0.369, 0.232

C=C[C@@H](OC/C=C/O)c1ccc(C(F)(F)F)cc1, C13H13F3O2:

Vibrational wavenumbers, cm⁻¹: 5, 14, 37, 48, 59, 80, 102, 137, 153, 187, 206, 246, 259, 303, 323, 367, 375, 406, 414, 433, 460, 488, 503, 533, 584, 586, 610, 640, 651, 697, 760, 782, 826, 845, 858, 867, 941, 945, 974, 976, 985, 997, 1002, 1012, 1036, 1089, 1093, 1123, 1126, 1153, 1176, 1179, 1200, 1206, 1230, 1251, 1294, 1310, 1314, 1334, 1338, 1344, 1358, 1375, 1384, 1422, 1449, 1463, 1503, 1555, 1631, 1666, 1695, 1721, 3018, 3024, 3101, 3145, 3150, 3165, 3177, 3191, 3195, 3209, 3210, 3240, 3821
Zero-point energy: 624 kJ/mol
Entropy at 298.15 K (vibrations below 60 cm^-1 counted as 60): 564.3 J/(mol K)
Rotational constants (GHz): 0.610, 0.207, 0.181

C=C[C@@H](OC/C=C\O)c1ccc(C(F)(F)F)cc1, C13H13F3O2:

Vibrational wavenumbers, cm⁻¹: 7, 21, 39, 44, 59, 89, 95, 122, 146, 186, 226, 257, 269, 317, 357, 375, 406, 410, 414, 442, 485, 507, 534, 584, 611, 640, 654, 693, 717, 734, 760, 780, 812, 846, 858, 868, 910, 953, 957, 967, 978, 990, 998, 1010, 1036, 1040, 1077, 1090, 1123, 1132, 1178, 1182, 1201, 1206, 1232, 1251, 1290, 1309, 1318, 1335, 1340, 1358, 1374, 1381, 1421, 1447, 1450, 1465, 1505, 1556, 1631, 1668, 1693, 1711, 3029, 3034, 3080, 3148, 3166, 3180, 3192, 3194, 3211, 3211, 3215, 3243, 3663
Zero-point energy: 626 kJ/mol
Entropy at 298.15 K (vibrations below 60 cm^-1 counted as 60): 558.7 J/(mol K)
Rotational constants (GHz): 0.977, 0.176, 0.167

CC(=O)O[C@@H]1CN(Br)CCO1, C6H10BrNO3:

Vibrational wavenumbers, cm⁻¹: 45, 53, 86, 111, 154, 209, 236, 262, 281, 324, 418, 440, 507, 539, 604, 633, 642, 784, 863, 888, 922, 944, 969, 1026, 1048, 1061, 1074, 1097, 1135, 1176, 1210, 1246, 1288, 1298, 1310, 1361, 1375, 1386, 1399, 1415, 1422, 1481, 1488, 1492, 1504, 1508, 1796, 2994, 2997, 3063, 3067, 3111, 3126, 3135, 3138, 3142, 3183
Zero-point energy: 439 kJ/mol
Entropy at 298.15 K (vibrations below 60 cm^-1 counted as 60): 445.8 J/(mol K)
Rotational constants (GHz): 1.267, 0.453, 0.376

C=Cc1[nH]ccc1[C@@H](CO)C(N)=O, C9H12N2O2:

Vibrational wavenumbers, cm⁻¹: 37, 43, 79, 103, 113, 174, 211, 226, 255, 325, 335, 353, 370, 452, 499, 507, 535, 594, 603, 609, 659, 667, 707, 725, 769, 822, 845, 862, 893, 915, 1015, 1017, 1048, 1077, 1079, 1098, 1104, 1124, 1179, 1211, 1228, 1296, 1309, 1333, 1352, 1388, 1394, 1428, 1451, 1468, 1501, 1508, 1519, 1590, 1622, 1686, 1740, 3017, 3044, 3106, 3148, 3172, 3245, 3246, 3275, 3595, 3685, 3731, 3756
Zero-point energy: 539 kJ/mol
Entropy at 298.15 K (vibrations below 60 cm^-1 counted as 60): 469.3 J/(mol K)
Rotational constants (GHz): 1.106, 0.601, 0.533

CCC(=O)CC(=O)B(O)O, C5H9BO4:

Vibrational wavenumbers, cm⁻¹: 41, 63, 85, 104, 185, 188, 231, 238, 316, 363, 396, 467, 538, 549, 639, 652, 685, 726, 800, 807, 860, 944, 973, 1032, 1056, 1080, 1107, 1148, 1183, 1220, 1276, 1315, 1350, 1379, 1422, 1467, 1487, 1512, 1514, 1517, 1706, 1751, 3048, 3052, 3054, 3116, 3133, 3136, 3138, 3653, 3815
Zero-point energy: 392 kJ/mol
Entropy at 298.15 K (vibrations below 60 cm^-1 counted as 60): 430.6 J/(mol K)
Rotational constants (GHz): 2.063, 0.897, 0.718